Snake of single atoms of H, H12, calculated

Start (Å):
H 0.03 0.01 -0.04
H 0.52 0.92 -0.00
H 1.42 1.34 -0.07
H 2.23 0.80 -0.02
H 2.76 -0.22 -0.00
H 3.46 -1.12 -0.04
H 4.27 -1.50 -0.17
H 5.02 -0.55 0.01
H 5.51 0.31 -0.05
H 6.15 1.12 -0.05
H 7.07 1.27 0.01
H 7.92 0.50 0.03

Relaxed: 6 H2
Energy released: 905 kJ/mol, ±2%


Stick-man of single atoms of Br and K, K11Br9

Start (Å):
K 3.20 0.04 0.04
K 1.55 2.78 -0.10
Br -1.63 2.92 -0.04
Br -3.30 0.04 -0.07
K -1.62 -2.95 -0.01
Br 1.62 -2.84 0.07
Br -0.02 -6.56 0.02
Br -0.12 -9.88 -0.10
K 0.18 -13.06 -0.12
K -7.80 -6.26 0.00
K -4.16 -6.41 0.02
Br 2.07 -5.10 -0.04
Br 4.97 -3.20 -0.11
Br 7.69 -1.32 0.06
K -5.45 -21.89 -0.05
Br -3.95 -19.46 0.01
K -2.45 -16.83 -0.02
K 2.34 -16.91 -0.11
K 3.98 -19.38 0.02
K 5.49 -21.83 0.08

Relaxed: K11Br9
Energy released: 2512 kJ/mol, ±2%

Heated to 2200 K, 1.5 ps at each temperature: K10Br9 and K